## Computed isomers of C12H21NS (gas phase, 298.15 K, from a machine-learned potential, ±0.01 eV)

| isomer | ΔH relative to the lowest isomer listed (eV) |
| --- | --- |
| C1CC(C[C@H]2CN[C@@H]3CCS[C@H]3C2)C1 | 0.020 |
| C1CC(C[C@H]2CN[C@@H]3CCS[C@@H]3C2)C1 | 0.000 |
| C1CC(C[C@H]2CN[C@H]3CCS[C@H]3C2)C1 | 0.164 |
| C1CC(C[C@H]2CN[C@H]3CCS[C@@H]3C2)C1 | 0.280 |